# Computed bonds broken and formed (isolated molecules, 298.15 K, bond dissociation enthalpies in kJ/mol, ±2 kJ/mol)

CC(=O)Nc1ccc(N(C)C)[nH]1 + C (methane) -> CN(C)C (trimethylamine) + CC(=O)Nc1ccc[nH]1; broken N-C in CC(=O)Nc1ccc(N(C)C)[nH]1 423.5, C-H in C (methane) 438.0; formed N-C in CN(C)C (trimethylamine) 329.9, C-H in CC(=O)Nc1ccc[nH]1 503.0; ΔH 861.5 - 832.9 = 28.6 kJ/mol

CC(=O)Oc1ccc(C(=O)O)[nH]1 + Cl (hydrogen chloride) -> CC(=O)Cl (acetyl chloride) + O=C(O)c1ccc(O)[nH]1; broken C-O in CC(=O)Oc1ccc(C(=O)O)[nH]1 253.8, Cl-H in Cl (hydrogen chloride) 431.1; formed C-Cl in CC(=O)Cl (acetyl chloride) 352.4, O-H in O=C(O)c1ccc(O)[nH]1 298.4; ΔH 684.9 - 650.8 = 34.1 kJ/mol

CC(=O)Oc1ccc(CN)[nH]1 + S (hydrogen sulfide) -> NS + CC(=O)Oc1ccc(C)[nH]1; broken N-C in CC(=O)Oc1ccc(CN)[nH]1 298.3, S-H in S (hydrogen sulfide) 380.5; formed N-S in NS 278.6, C-H in CC(=O)Oc1ccc(C)[nH]1 362.9; ΔH 678.8 - 641.5 = 37.3 kJ/mol